Computed enthalpies of isomers of C11H20O (gas phase, 298.15 K, from a machine-learned potential, ±0.2 kcal/mol)

isomer                  enthalpy above the lowest of these (kcal/mol)
CCCC(=O)/C=C\CC(C)(C)C  1.9
CCCC(=O)/C=C/CC(C)(C)C  0.0